Calculated enthalpies of homolysis (gas phase, 298.15 K, some bonds left out, from a machine-learned potential, ±0.5 kcal/mol)

NCCC=CC(=O)C[N+](=O)[O-]:

| bond | radicals formed | enthalpy of homolysis (kcal/mol) |
| --- | --- | --- |
| C-N | [CH2]C(=O)C=CCCN + O=[N+][O-] | 52.0 |
| C-C | [CH2]N + [CH2]C=CC(=O)C[N+](=O)[O-] | 65.0 |
| C-C | NCCC=C[C]=O + [CH2][N+](=O)[O-] | 79.6 |
| C-H | NC[CH]C=CC(=O)C[N+](=O)[O-] + hydrogen atom ([H]) | 82.9 |
| C-N | amino radical ([NH2]) + [CH2]CC=CC(=O)C[N+](=O)[O-] | 86.9 |
| C-H | N[CH]CC=CC(=O)C[N+](=O)[O-] + hydrogen atom ([H]) | 92.0 |
| C-H | NCCC=CC(=O)[CH][N+](=O)[O-] + hydrogen atom ([H]) | 97.9 |
| C-C | [CH]=CCCN + O=[C]C[N+](=O)[O-] | 98.8 |
| N-H | [NH]CCC=CC(=O)C[N+](=O)[O-] + hydrogen atom ([H]) | 101.1 |
| C-C | [CH2]CN + [CH]=CC(=O)C[N+](=O)[O-] | 102.8 |
| C-H | NCC[C]=CC(=O)C[N+](=O)[O-] + hydrogen atom ([H]) | 106.0 |
| C-H | NCCC=[C]C(=O)C[N+](=O)[O-] + hydrogen atom ([H]) | 106.9 |

O=CC1(CO)CNCC2Oc3cnc(B(O)O)nc3C21:

| bond | radicals formed | enthalpy of homolysis (kcal/mol) |
| --- | --- | --- |
| C-C | O=C[C]1CNCC2Oc3cnc(B(O)O)nc3C12 + [CH2]O | 78.1 |
| C-H | O=CC1(CO)CNCC2Oc3cnc(B(O)O)nc3[C]21 + hydrogen atom ([H]) | 81.0 |
| C-C | formyl radical ([CH]=O) + OC[C]1CNCC2Oc3cnc(B(O)O)nc3C12 | 81.2 |
| C-H | O=CC1(CO)CN[CH]C2Oc3cnc(B(O)O)nc3C21 + hydrogen atom ([H]) | 89.2 |
| C-H | O=[C]C1(CO)CNCC2Oc3cnc(B(O)O)nc3C21 + hydrogen atom ([H]) | 90.4 |
| C-H | O=CC1(CO)[CH]NCC2Oc3cnc(B(O)O)nc3C21 + hydrogen atom ([H]) | 90.5 |
| N-H | O=CC1(CO)C[N]CC2Oc3cnc(B(O)O)nc3C21 + hydrogen atom ([H]) | 96.1 |
| C-O | [CH2]C1(C=O)CNCC2Oc3cnc(B(O)O)nc3C21 + hydroxyl radical ([OH]) | 96.7 |
| C-H | O=CC1([CH]O)CNCC2Oc3cnc(B(O)O)nc3C21 + hydrogen atom ([H]) | 97.6 |
| C-H | O=CC1(CO)CNC[C]2Oc3cnc(B(O)O)nc3C21 + hydrogen atom ([H]) | 97.8 |
| C-H | O=CC1(CO)CNCC2Oc3[c]nc(B(O)O)nc3C21 + hydrogen atom ([H]) | 108.2 |
| O-H | [O]CC1(C=O)CNCC2Oc3cnc(B(O)O)nc3C21 + hydrogen atom ([H]) | 108.8 |
| C-B | O=CC1(CO)CNCC2Oc3cn[c]nc3C21 + O[B]O | 116.6 |
| O-H | [O]B(O)c1ncc2c(n1)C1C(CNCC1(C=O)CO)O2 + hydrogen atom ([H]) | 119.2 |
| B-O | O=CC1(CO)CNCC2Oc3cnc([B]O)nc3C21 + hydroxyl radical ([OH]) | 153.7 |

CC(=O)C1CC(C(=O)O)CCC1=O:

| bond | radicals formed | enthalpy of homolysis (kcal/mol) |
| --- | --- | --- |
| C-C | acetyl radical (C[C]=O) + O=C1[CH]CC(C(=O)O)CC1 | 74.1 |
| C-C | methyl radical ([CH3]) + O=[C]C1CC(C(=O)O)CCC1=O | 86.9 |
| C-H | CC(=O)[C]1CC(C(=O)O)CCC1=O + hydrogen atom ([H]) | 88.1 |
| C-H | CC(=O)C1C[C](C(=O)O)CCC1=O + hydrogen atom ([H]) | 91.6 |
| C-C | CC(=O)C1C[CH]CCC1=O + O=[C]O | 91.8 |
| C-H | CC(=O)C1CC(C(=O)O)C[CH]C1=O + hydrogen atom ([H]) | 93.9 |
| C-H | [CH2]C(=O)C1CC(C(=O)O)CCC1=O + hydrogen atom ([H]) | 96.0 |
| C-H | CC(=O)C1[CH]C(C(=O)O)CCC1=O + hydrogen atom ([H]) | 99.3 |
| C-H | CC(=O)C1CC(C(=O)O)[CH]CC1=O + hydrogen atom ([H]) | 99.4 |
| C-O | CC(=O)C1CC([C]=O)CCC1=O + hydroxyl radical ([OH]) | 109.5 |
| O-H | CC(=O)C1CC(C([O])=O)CCC1=O + hydrogen atom ([H]) | 109.7 |

C#CC1CCCC(OC(C)=O)N1:

| bond | radicals formed | enthalpy of homolysis (kcal/mol) |
| --- | --- | --- |
| C-H | C#C[C]1CCCC(OC(C)=O)N1 + hydrogen atom ([H]) | 83.1 |
| C-O | C#CC1CCC[CH]N1 + CC([O])=O | 89.1 |
| C-C | C#CC1CCCC(O[C]=O)N1 + methyl radical ([CH3]) | 93.4 |
| C-H | C#CC1CCC[C](OC(C)=O)N1 + hydrogen atom ([H]) | 98.2 |
| C-H | C#CC1CCCC(OC([CH2])=O)N1 + hydrogen atom ([H]) | 98.6 |
| C-H | C#CC1C[CH]CC(OC(C)=O)N1 + hydrogen atom ([H]) | 100.1 |
| N-H | C#CC1CCCC(OC(C)=O)[N]1 + hydrogen atom ([H]) | 100.1 |
| C-H | C#CC1[CH]CCC(OC(C)=O)N1 + hydrogen atom ([H]) | 100.9 |
| C-H | C#CC1CC[CH]C(OC(C)=O)N1 + hydrogen atom ([H]) | 101.4 |
| C-O | C#CC1CCCC([O])N1 + acetyl radical (C[C]=O) | 101.5 |
| C-C | [C]#C + CC(=O)OC1CCC[CH]N1 | 116.9 |
| C-H | [C]#CC1CCCC(OC(C)=O)N1 + hydrogen atom ([H]) | 132.3 |

CSC1(C#N)CCCO1:

| bond | radicals formed | enthalpy of homolysis (kcal/mol) |
| --- | --- | --- |
| C-S | C[S] + N#C[C]1CCCO1 | 59.9 |
| C-S | methyl radical ([CH3]) + N#CC1([S])CCCO1 | 77.9 |
| C-H | CSC1(C#N)CC[CH]O1 + hydrogen atom ([H]) | 95.8 |
| C-H | [CH2]SC1(C#N)CCCO1 + hydrogen atom ([H]) | 96.4 |
| C-H | CSC1(C#N)C[CH]CO1 + hydrogen atom ([H]) | 98.6 |
| C-H | CSC1(C#N)[CH]CCO1 + hydrogen atom ([H]) | 98.7 |
| C-C | CS[C]1CCCO1 + [C]#N | 109.1 |

CC(=O)NCC(O)CBr:

| bond | radicals formed | enthalpy of homolysis (kcal/mol) |
| --- | --- | --- |
| C-Br | [CH2]C(O)CNC(C)=O + bromine atom ([Br]) | 74.0 |
| C-C | [CH2]NC(C)=O + O[CH]CBr | 80.6 |
| C-C | CC(=O)NC[CH]O + [CH2]Br | 86.5 |
| C-H | CC(=O)NC[C](O)CBr + hydrogen atom ([H]) | 87.1 |
| C-C | methyl radical ([CH3]) + O=[C]NCC(O)CBr | 91.2 |
| C-H | CC(=O)N[CH]C(O)CBr + hydrogen atom ([H]) | 95.9 |
| C-O | CC(=O)NC[CH]CBr + hydroxyl radical ([OH]) | 96.1 |
| C-H | [CH2]C(=O)NCC(O)CBr + hydrogen atom ([H]) | 98.5 |
| C-N | acetyl radical (C[C]=O) + [NH]CC(O)CBr | 98.8 |
| C-N | CC([NH])=O + [CH2]C(O)CBr | 99.5 |
| C-H | CC(=O)NCC(O)[CH]Br + hydrogen atom ([H]) | 100.5 |
| N-H | CC(=O)[N]CC(O)CBr + hydrogen atom ([H]) | 109.1 |
| O-H | CC(=O)NCC([O])CBr + hydrogen atom ([H]) | 109.8 |

COC1CCCC(NC(C)=O)C1:

| bond | radicals formed | enthalpy of homolysis (kcal/mol) |
| --- | --- | --- |
| C-O | methyl radical ([CH3]) + CC(=O)NC1CCCC([O])C1 | 85.6 |
| C-C | COC1CCCC(N[C]=O)C1 + methyl radical ([CH3]) | 87.9 |
| C-O | methoxy radical (C[O]) + CC(=O)NC1C[CH]CCC1 | 88.2 |
| C-H | [CH2]OC1CCCC(NC(C)=O)C1 + hydrogen atom ([H]) | 95.9 |
| C-H | CO[C]1CCCC(NC(C)=O)C1 + hydrogen atom ([H]) | 96.2 |
| C-H | COC1CCC[C](NC(C)=O)C1 + hydrogen atom ([H]) | 96.4 |
| C-N | COC1C[CH]CCC1 + CC([NH])=O | 98.0 |
| C-H | [CH2]C(=O)NC1CCCC(OC)C1 + hydrogen atom ([H]) | 98.4 |
| C-N | COC1CCCC([NH])C1 + acetyl radical (C[C]=O) | 98.5 |
| C-H | COC1[CH]CCC(NC(C)=O)C1 + hydrogen atom ([H]) | 99.2 |
| C-H | COC1C[CH]CC(NC(C)=O)C1 + hydrogen atom ([H]) | 99.3 |
| C-H | COC1CC[CH]C(NC(C)=O)C1 + hydrogen atom ([H]) | 100.4 |
| C-H | COC1[CH]C(NC(C)=O)CCC1 + hydrogen atom ([H]) | 101.9 |

O=C(O)C1CC(Br)CO1:

| bond | radicals formed | enthalpy of homolysis (kcal/mol) |
| --- | --- | --- |
| C-Br | O=C(O)C1C[CH]CO1 + bromine atom ([Br]) | 69.0 |
| C-H | O=C(O)[C]1CC(Br)CO1 + hydrogen atom ([H]) | 85.2 |
| C-C | O=[C]O + BrC1C[CH]OC1 | 86.8 |
| C-H | O=C(O)C1CC(Br)[CH]O1 + hydrogen atom ([H]) | 90.9 |
| C-H | O=C(O)C1[CH]C(Br)CO1 + hydrogen atom ([H]) | 96.4 |
| C-H | O=C(O)C1C[C](Br)CO1 + hydrogen atom ([H]) | 98.5 |
| C-O | O=[C]C1CC(Br)CO1 + hydroxyl radical ([OH]) | 109.7 |